**Geometry and vibrations, calculated (isolated molecules, Å, at the energy minimum)**

**C[Si](C)(C)/C=N/OC(=O)Cc1ccccc1, C12H17NO2Si**

33
C12H17NO2Si
H -1.05 1.17 -2.33
H -3.13 1.42 -1.02
H -0.97 -3.01 -1.43
C 2.47 1.49 2.97
C 0.99 2.45 0.44
N 1.52 -0.52 -0.47
H -0.36 -0.15 3.19
H 1.94 2.67 -0.05
C -2.61 -1.90 -0.59
H 0.87 -0.11 -2.88
H -4.12 -0.55 0.12
H -1.19 0.41 1.73
H 0.27 2.17 -0.32
C -0.87 -0.94 -1.97
Si 1.18 1.09 1.69
O 1.90 -1.80 -0.98
C 1.73 -0.48 0.79
C -1.44 -2.04 -1.34
H 3.43 1.71 2.52
H 2.17 2.37 3.55
H 0.16 -1.45 -3.79
H -0.84 1.54 3.04
C 1.36 -2.07 -2.21
C 0.39 -1.08 -2.79
C -3.22 -0.66 -0.47
H 2.13 -1.36 1.29
H 2.61 0.67 3.67
C -1.49 0.31 -1.85
H 0.65 3.37 0.92
O 1.67 -3.10 -2.73
H -3.03 -2.76 -0.10
C -2.66 0.45 -1.10
C -0.45 0.68 2.49

Frequencies (harmonic, cm-1): 24, 27, 48, 52, 72, 94, 113, 146, 151, 161, 171, 180, 194, 204, 214, 241, 300, 328, 339, 372, 410, 461, 500, 529, 582, 626, 636, 684, 700, 709, 710, 713, 735, 754, 767, 794, 845, 861, 865, 869, 874, 887, 919, 950, 958, 977, 989, 1006, 1019, 1051, 1103, 1171, 1175, 1203, 1221, 1272, 1290, 1291, 1298, 1308, 1326, 1345, 1373, 1455, 1459, 1460, 1465, 1467, 1470, 1477, 1489, 1534, 1624, 1633, 1654, 1819, 3024, 3030, 3033, 3072, 3074, 3109, 3112, 3113, 3116, 3118, 3126, 3129, 3170, 3171, 3186, 3195, 3207
Zero-point energy: 694.9 kJ/mol
Entropy at 298.15 K (vibrations below 60 cm^-1 counted as 60): 580.5 J/(mol K)
Rotational constants (GHz): 0.587, 0.369, 0.272

**C[Si](C)(C)/C=N\OC(=O)Cc1ccccc1, C12H17NO2Si**

33
C12H17NO2Si
H -1.76 3.67 -1.35
C -1.70 1.58 -1.88
C 1.06 1.89 -1.96
C -0.22 0.82 1.62
H -0.86 -2.34 4.01
H -1.81 -0.85 3.97
H -2.77 1.46 -1.85
H 1.86 -2.25 2.66
H -1.27 -1.73 -0.19
H 0.06 1.00 0.58
C -1.56 -1.85 0.86
C 0.50 0.65 -2.24
H -1.32 -0.46 -2.41
C -0.88 0.50 -2.19
H 0.80 -1.38 -2.87
C 1.40 -0.52 -2.56
Si -0.35 -1.00 1.98
H 0.70 3.94 -1.43
H 2.10 -0.28 -3.36
N 2.11 -1.86 0.77
O 3.43 -0.97 -1.33
H -2.56 -1.43 0.99
C 0.25 2.98 -1.64
C 1.37 -1.79 1.80
H -1.18 1.31 1.79
H 0.52 1.30 2.26
H -0.11 -0.80 4.44
H -1.62 -2.92 1.07
C -0.82 -1.27 3.77
H 2.14 2.01 -1.99
C -1.13 2.82 -1.60
C 2.24 -0.95 -1.37
O 1.41 -1.29 -0.34

Frequencies (harmonic, cm-1): 20, 30, 53, 58, 62, 86, 121, 140, 152, 153, 168, 176, 194, 213, 216, 240, 266, 315, 390, 410, 451, 474, 528, 542, 621, 631, 642, 683, 686, 703, 710, 712, 719, 771, 775, 784, 840, 861, 865, 870, 871, 906, 909, 933, 954, 975, 990, 1007, 1019, 1050, 1099, 1148, 1174, 1200, 1227, 1248, 1285, 1289, 1295, 1303, 1320, 1340, 1366, 1453, 1459, 1460, 1464, 1470, 1475, 1477, 1489, 1534, 1632, 1634, 1653, 1831, 3027, 3030, 3032, 3067, 3108, 3110, 3111, 3112, 3113, 3130, 3132, 3136, 3172, 3173, 3187, 3197, 3208
Zero-point energy: 695.7 kJ/mol
Entropy at 298.15 K (vibrations below 60 cm^-1 counted as 60): 580.5 J/(mol K)
Rotational constants (GHz): 0.607, 0.386, 0.283

**C[Si](C)(C)CC(=O)O/N=C\C(F)F, C7H13F2NO2Si**

26
C7H13F2NO2Si
Si -1.56 0.32 0.52
H 2.70 0.10 -2.42
O 1.81 0.27 -0.14
H -2.64 -0.82 2.43
C 1.15 0.90 0.92
C 3.01 -0.90 -2.15
H -2.09 0.79 2.89
C -1.83 -0.10 2.31
C 3.47 -1.02 -0.72
H 4.35 -1.62 -0.51
H -2.89 1.45 -1.24
F 1.97 -1.75 -2.36
O 1.53 0.86 2.05
H -3.93 0.57 -0.13
H -0.30 -1.74 -0.05
H -0.93 -0.98 -1.50
H -0.32 2.39 1.01
C -3.04 1.20 -0.19
C -1.16 -1.21 -0.46
N 2.93 -0.46 0.28
H -3.25 2.12 0.35
F 4.02 -1.29 -2.96
C -0.09 1.52 0.40
H -0.93 -0.53 2.75
H -2.01 -1.91 -0.45
H 0.03 1.82 -0.64

Frequencies (harmonic, cm-1): 7, 25, 35, 50, 83, 105, 142, 150, 162, 169, 178, 181, 217, 222, 245, 264, 290, 382, 447, 508, 557, 629, 642, 652, 680, 680, 702, 714, 729, 734, 808, 829, 872, 873, 877, 883, 928, 967, 1076, 1089, 1137, 1153, 1158, 1233, 1293, 1297, 1303, 1309, 1387, 1406, 1450, 1456, 1457, 1459, 1470, 1471, 1475, 1699, 1844, 3029, 3030, 3030, 3068, 3112, 3112, 3114, 3114, 3116, 3118, 3134, 3134, 3206
Zero-point energy: 517.7 kJ/mol
Entropy at 298.15 K (vibrations below 60 cm^-1 counted as 60): 547.4 J/(mol K)
Rotational constants (GHz): 1.164, 0.351, 0.302

**C[Si](C)(C)CC(=O)O/N=C/OC(F)(F)F, C7H12F3NO3Si**

27
C7H12F3NO3Si
H -0.61 3.31 2.05
H 0.91 3.34 -0.78
H -2.05 0.48 0.52
F -0.40 -1.18 -2.89
H -0.56 1.79 2.96
F -0.34 -2.94 -4.12
H -1.94 2.00 -0.38
F 1.13 -2.66 -2.57
O -0.51 -2.02 1.16
C -1.00 -2.92 -0.75
H 1.95 0.10 1.77
C 1.34 2.38 -0.53
H 1.48 1.82 -1.45
H 2.32 2.56 -0.09
C -0.02 2.40 2.23
H -1.69 -3.56 -0.22
C 1.13 -0.17 1.10
C -1.41 1.07 -0.15
H 1.52 -0.63 0.20
Si 0.23 1.45 0.65
N -0.27 -2.03 -0.22
H 0.93 2.70 2.67
O 0.04 -1.05 3.04
O -0.99 -3.18 -2.08
H -1.28 0.51 -1.07
C -0.14 -2.48 -2.90
C 0.23 -1.08 1.86

Frequencies (harmonic, cm-1): 19, 23, 43, 63, 84, 103, 120, 152, 155, 164, 172, 178, 190, 207, 224, 234, 262, 325, 334, 410, 465, 511, 515, 559, 601, 629, 631, 662, 684, 695, 704, 722, 734, 777, 808, 831, 867, 874, 878, 885, 908, 946, 1033, 1099, 1158, 1200, 1252, 1259, 1266, 1291, 1293, 1299, 1306, 1363, 1450, 1457, 1460, 1461, 1470, 1471, 1478, 1701, 1822, 3028, 3029, 3030, 3081, 3108, 3112, 3113, 3114, 3117, 3126, 3160, 3216
Zero-point energy: 509.5 kJ/mol
Entropy at 298.15 K (vibrations below 60 cm^-1 counted as 60): 571.6 J/(mol K)
Rotational constants (GHz): 0.845, 0.306, 0.256

**C[Si](C)(C)CC(=O)O/N=C\OC(F)(F)F, C7H12F3NO3Si**

27
C7H12F3NO3Si
C 1.99 2.19 3.75
O 1.79 1.52 2.58
H -1.70 0.09 0.90
H -3.20 -2.60 -1.06
H -1.33 1.22 -0.40
H -1.06 -1.54 -3.64
O 1.46 0.44 0.34
H -1.74 -3.54 -1.40
H -2.05 -2.95 0.24
F 3.27 2.51 3.92
H -2.38 -0.43 -3.29
F 1.29 3.32 3.79
Si -1.23 -1.12 -1.21
C 0.61 -1.41 -0.80
H 0.69 -1.81 0.21
N 2.03 1.72 0.28
H -2.92 0.45 -0.32
C 1.37 -0.13 -0.92
O 1.79 0.37 -1.91
H 2.57 3.18 1.56
C -2.14 -2.70 -0.82
F 1.61 1.41 4.73
C 2.16 2.20 1.45
C -1.85 0.29 -0.16
C -1.36 -0.70 -3.02
H 1.01 -2.12 -1.52
H -0.71 0.14 -3.27

Frequencies (harmonic, cm-1): 10, 22, 24, 43, 76, 93, 98, 147, 153, 163, 164, 174, 180, 205, 222, 226, 248, 267, 411, 432, 448, 550, 561, 576, 631, 640, 642, 682, 683, 699, 710, 721, 734, 751, 810, 829, 864, 874, 876, 879, 907, 974, 1007, 1076, 1151, 1157, 1229, 1240, 1270, 1292, 1294, 1301, 1330, 1377, 1452, 1456, 1459, 1460, 1470, 1471, 1477, 1726, 1840, 3028, 3029, 3030, 3069, 3111, 3112, 3113, 3114, 3115, 3119, 3136, 3238
Zero-point energy: 509.3 kJ/mol
Entropy at 298.15 K (vibrations below 60 cm^-1 counted as 60): 578.3 J/(mol K)
Rotational constants (GHz): 1.031, 0.212, 0.194

**Cc1ccc(/C=N/OC(=O)CC=O)cc1, C11H11NO3**

26
C11H11NO3
H 0.75 1.27 4.92
O 0.87 2.59 2.36
H -1.81 1.54 -4.29
H -0.06 1.20 0.11
H -0.73 2.05 -2.10
H -0.51 0.92 3.72
H -0.31 0.89 -4.95
C -1.21 0.64 -4.37
C 0.31 -1.41 0.80
C -0.61 0.98 -1.95
C -0.68 -1.26 -2.80
O 1.32 -1.15 5.07
H 2.34 1.26 2.69
N 0.47 -0.64 1.80
C -0.23 0.51 -0.70
C 1.32 1.61 2.90
H -1.77 -0.10 -4.95
C 0.55 0.83 3.95
C 0.95 -0.62 4.06
H -0.86 -1.95 -3.61
C -0.31 -1.74 -1.56
O 0.86 -1.39 2.93
H -0.19 -2.80 -1.40
C -0.08 -0.86 -0.50
C -0.84 0.11 -3.02
H 0.46 -2.48 0.90

Frequencies (harmonic, cm-1): 28, 36, 41, 50, 90, 100, 115, 160, 182, 226, 260, 270, 344, 378, 414, 429, 437, 522, 531, 550, 632, 650, 695, 724, 754, 797, 831, 859, 861, 926, 963, 988, 995, 1002, 1012, 1036, 1038, 1064, 1073, 1136, 1181, 1202, 1239, 1245, 1281, 1302, 1327, 1345, 1385, 1419, 1429, 1441, 1445, 1497, 1499, 1556, 1613, 1662, 1673, 1780, 1836, 2946, 3041, 3075, 3109, 3132, 3132, 3138, 3173, 3179, 3190, 3199
Zero-point energy: 525.6 kJ/mol
Entropy at 298.15 K (vibrations below 60 cm^-1 counted as 60): 514.1 J/(mol K)
Rotational constants (GHz): 1.404, 0.271, 0.230